## Electron affinities of radicals (calculated, gas phase, 298.15 K, machine-learned potential, ±0.5 kcal/mol)

radical	anion	electron affinity (kcal/mol)
CC(C)C1CC[N]C1C	CC(C)C1CC[N-]C1C	16.8